**Bonds broken and formed, calculated (gas phase, 298.15 K, bond dissociation enthalpies in kJ/mol, ±2 kJ/mol)**

FC(F)(F)C1CCCCC1Cl + S -> FC(F)(F)C1CCCC(S)C1Cl + [H][H]
Broken: C-H in FC(F)(F)C1CCCCC1Cl 413, S-H in S 380
Formed: C-S in FC(F)(F)C1CCCC(S)C1Cl 306, H-H in [H][H] 435
ΔH = 793 - 741 = 52 kJ/mol